**Computed vibrations (gas phase, harmonic)**

**FC(F)(F)[C@@H]1CCC=C[C@@H]1CCl, C8H10ClF3**

Frequencies (harmonic, cm-1): 57, 89, 106, 133, 170, 184, 256, 267, 293, 329, 409, 469, 503, 531, 575, 603, 685, 719, 750, 777, 816, 850, 902, 937, 989, 994, 1001, 1038, 1082, 1093, 1133, 1154, 1184, 1200, 1213, 1244, 1273, 1303, 1308, 1334, 1359, 1368, 1384, 1385, 1427, 1431, 1486, 1490, 1507, 1704, 3022, 3046, 3056, 3060, 3076, 3101, 3109, 3164, 3173, 3195
Zero-point energy: 107.9 kcal/mol
Entropy at 298.15 K (vibrations below 60 cm^-1 counted as 60): 438.7 J/(mol K)
Rotational constants (GHz): 0.993, 0.651, 0.450

**O=C1CC[C@@H](Cl)C[C@@H]1Br, C6H8BrClO**

Frequencies (harmonic, cm-1): 73, 89, 140, 200, 242, 267, 338, 408, 432, 484, 508, 665, 695, 761, 804, 884, 905, 961, 986, 1035, 1076, 1135, 1146, 1183, 1215, 1254, 1274, 1280, 1307, 1340, 1361, 1386, 1395, 1476, 1480, 1507, 1778, 3037, 3048, 3056, 3098, 3113, 3118, 3132, 3145
Zero-point energy: 83.2 kcal/mol
Entropy at 298.15 K (vibrations below 60 cm^-1 counted as 60): 399.9 J/(mol K)
Rotational constants (GHz): 1.349, 0.642, 0.498

**O=C1CC[C@@H](Cl)C[C@H]1Br, C6H8BrClO**

Frequencies (harmonic, cm-1): 66, 110, 146, 196, 222, 282, 307, 357, 440, 446, 538, 685, 711, 768, 817, 884, 910, 965, 995, 1058, 1081, 1103, 1134, 1159, 1212, 1231, 1274, 1288, 1318, 1342, 1352, 1372, 1389, 1478, 1494, 1510, 1795, 3035, 3053, 3058, 3073, 3077, 3115, 3127, 3128
Zero-point energy: 83.1 kcal/mol
Entropy at 298.15 K (vibrations below 60 cm^-1 counted as 60): 401.1 J/(mol K)
Rotational constants (GHz): 1.615, 0.528, 0.414

**CC(=O)CC(=O)OC(=O)CCc1ccccc1, C13H14O4**

Frequencies (harmonic, cm-1): 23, 37, 46, 59, 71, 79, 94, 137, 159, 168, 204, 238, 294, 324, 343, 382, 409, 428, 471, 493, 528, 541, 561, 590, 628, 663, 702, 709, 756, 778, 817, 840, 857, 891, 904, 933, 968, 986, 990, 998, 1004, 1020, 1046, 1051, 1058, 1106, 1144, 1172, 1181, 1199, 1201, 1208, 1234, 1248, 1266, 1330, 1356, 1357, 1384, 1400, 1409, 1440, 1457, 1468, 1479, 1484, 1491, 1534, 1632, 1654, 1773, 1813, 1845, 3040, 3050, 3057, 3074, 3095, 3106, 3113, 3131, 3167, 3169, 3176, 3187, 3195, 3206
Zero-point energy: 154.8 kcal/mol
Entropy at 298.15 K (vibrations below 60 cm^-1 counted as 60): 546.5 J/(mol K)
Rotational constants (GHz): 0.848, 0.353, 0.299

**CC#C[C@@H]1C(=O)NC(=O)[C@@H]1S, C7H7NO2S**

Frequencies (harmonic, cm-1): 22, 38, 63, 101, 138, 199, 228, 263, 308, 314, 375, 428, 445, 528, 592, 639, 653, 691, 705, 771, 863, 877, 925, 973, 1054, 1058, 1060, 1186, 1201, 1213, 1238, 1297, 1339, 1363, 1378, 1420, 1490, 1491, 1809, 1853, 2330, 2691, 3036, 3052, 3122, 3129, 3130, 3624
Zero-point energy: 81.1 kcal/mol
Entropy at 298.15 K (vibrations below 60 cm^-1 counted as 60): 445.3 J/(mol K)
Rotational constants (GHz): 1.473, 0.726, 0.527

**N#Cc1ccc(/C=N\OC(=O)CN)cc1, C10H9N3O2**

Frequencies (harmonic, cm-1): 21, 32, 70, 80, 102, 138, 141, 186, 212, 229, 268, 299, 394, 405, 407, 524, 533, 543, 545, 585, 590, 652, 682, 741, 783, 820, 847, 863, 891, 919, 932, 936, 984, 987, 1004, 1040, 1139, 1154, 1185, 1192, 1198, 1218, 1231, 1315, 1342, 1378, 1392, 1394, 1440, 1457, 1543, 1601, 1656, 1676, 1681, 1837, 2282, 3081, 3123, 3163, 3187, 3210, 3214, 3267, 3514, 3591
Zero-point energy: 113.0 kcal/mol
Entropy at 298.15 K (vibrations below 60 cm^-1 counted as 60): 496.9 J/(mol K)
Rotational constants (GHz): 2.036, 0.222, 0.201